One bond to hydrogen stretched or pressed, calculated positions (Å) and forces (kcal/mol/Å, ±0.2). Atoms in the order of the SMILES, hydrogens last

molecule,bond,relaxed length (Å),length (Å),"force on H, away from its neighbour (kcal/mol/Å)",energy above the relaxed shape (kcal/mol)
CP(C)COCOCCC(=O)O,C4–H19,1.094,1.312,-87.3,11.7
CC(=O)O[C@@H](CC(F)(F)F)c1ccncc1,C16–H26,1.082,0.994,91.1,3.6
CC(=O)O[C@@H](CN)CCC(=O)O,C1–H14,1.082,1.300,-95.3,12.6
ClC/C=C/c1cccs1,C2–H10,1.085,1.194,-61.5,3.7

CP(C)COCOCCC(=O)O

atom,x (Å),y (Å),z (Å),Fx (kcal/mol/Å),Fy (kcal/mol/Å),Fz (kcal/mol/Å)
C1,-1.109,-2.767,-0.142,-0.7,-0.6,0.2
P2,-1.096,-2.538,1.679,3.6,0.0,-1.7
C3,-2.850,-2.064,1.941,0.2,1.0,0.9
C4,-0.313,-0.875,1.752,68.6,-5.9,-25.5
O5,-0.978,0.072,0.924,6.0,-6.1,3.3
C6,-0.304,1.296,0.857,2.6,2.1,-0.4
O7,0.924,1.208,0.196,-1.9,0.9,-0.3
C8,0.788,0.847,-1.170,0.7,-0.6,0.4
C9,2.089,1.194,-1.851,-0.9,0.2,-0.3
C10,2.276,2.685,-1.943,1.1,-1.1,0.4
O11,1.392,3.496,-1.994,-0.8,0.8,-0.1
O12,3.580,3.023,-1.996,-0.3,0.3,-0.2
H13,-1.555,-1.914,-0.651,0.0,0.2,-0.1
H14,-0.088,-2.908,-0.497,0.4,0.0,0.1
H15,-1.673,-3.667,-0.385,-0.1,0.1,0.1
H16,-2.990,-1.751,2.976,0.0,-0.2,-0.6
H17,-3.152,-1.257,1.277,-0.4,0.2,-0.3
H18,-3.480,-2.935,1.768,0.2,-0.2,-0.1
H19,0.940,-1.003,1.385,-83.1,8.1,25.5
H20,-0.320,-0.530,2.793,4.8,0.8,-1.3
H21,-0.073,1.673,1.855,-0.2,-0.3,-0.2
H22,-0.977,1.973,0.326,-0.1,0.0,0.0
H23,0.579,-0.221,-1.261,0.1,0.1,0.1
H24,-0.036,1.404,-1.621,-0.3,0.3,-0.3
H25,2.931,0.752,-1.325,0.3,-0.1,0.2
H26,2.096,0.803,-2.871,0.0,0.1,0.2
H27,3.605,3.984,-2.085,0.1,-0.1,0.0

CC(=O)O[C@@H](CC(F)(F)F)c1ccncc1

atom,x (Å),y (Å),z (Å),Fx (kcal/mol/Å),Fy (kcal/mol/Å),Fz (kcal/mol/Å)
C1,-2.203,-2.294,-1.394,0.5,-0.3,0.1
C2,-1.028,-1.367,-1.393,0.3,-0.2,-0.2
O3,-0.056,-1.450,-2.094,-0.6,0.0,0.4
O4,-1.194,-0.387,-0.471,0.1,-0.1,0.1
C5,-0.111,0.546,-0.377,0.7,0.1,0.3
C6,-0.665,1.798,0.285,-0.3,-0.1,0.0
C7,-1.613,2.586,-0.583,0.3,0.5,0.1
F8,-1.052,2.904,-1.758,0.0,-0.2,0.0
F9,-2.746,1.936,-0.850,-0.3,-0.3,-0.1
F10,-1.948,3.734,0.019,-0.1,0.1,0.1
C11,1.017,-0.026,0.443,1.9,-0.2,0.4
C12,2.340,0.180,0.076,-0.7,0.5,-0.4
C13,3.348,-0.317,0.893,-0.1,-0.4,0.8
N14,3.123,-0.994,2.021,0.7,-0.1,-0.1
C15,1.846,-1.194,2.358,1.2,0.6,-0.7
C16,0.768,-0.735,1.613,81.6,16.6,-27.1
H17,-2.091,-3.016,-2.195,0.0,0.1,0.1
H18,-2.256,-2.808,-0.436,0.0,0.1,-0.2
H19,-3.120,-1.725,-1.518,-0.4,0.1,0.0
H20,0.252,0.771,-1.378,-0.2,-0.1,-0.1
H21,-1.179,1.543,1.210,0.1,0.1,-0.3
H22,0.162,2.464,0.527,0.0,0.0,0.1
H23,2.586,0.706,-0.836,0.2,0.1,-0.3
H24,4.386,-0.171,0.626,0.1,0.0,-0.1
H25,1.679,-1.748,3.273,0.0,0.0,-0.2
H26,-0.162,-0.918,1.912,-85.2,-16.9,27.5

CC(=O)O[C@@H](CN)CCC(=O)O

atom,x (Å),y (Å),z (Å),Fx (kcal/mol/Å),Fy (kcal/mol/Å),Fz (kcal/mol/Å)
C1,2.041,-1.508,-1.732,31.2,-74.8,-11.8
C2,1.169,-1.503,-0.514,1.5,-6.3,0.7
O3,0.853,-2.469,0.131,-0.8,0.7,0.5
O4,0.751,-0.250,-0.235,1.0,0.2,-1.5
C5,-0.216,-0.120,0.825,0.0,0.3,0.4
C6,0.510,0.033,2.151,0.2,0.4,0.3
N7,-0.462,-0.044,3.239,-0.6,-0.9,-0.5
C8,-1.080,1.072,0.475,0.0,-0.2,0.0
C9,-1.846,0.882,-0.834,0.1,0.7,0.1
C10,-0.972,0.914,-2.057,-0.4,-0.3,0.6
O11,-0.871,0.041,-2.880,0.2,-0.5,-0.5
O12,-0.310,2.084,-2.165,0.4,0.5,-0.4
H13,1.434,-1.215,-2.589,1.2,-3.8,-1.1
H14,2.529,-2.699,-1.914,-35.8,87.3,13.5
H15,2.842,-0.780,-1.620,1.7,-3.5,-0.5
H16,-0.814,-1.033,0.851,-0.1,-0.1,-0.3
H17,0.989,1.012,2.178,0.0,0.0,0.0
H18,1.294,-0.727,2.203,-0.1,-0.1,0.0
H19,-0.725,-1.008,3.398,0.0,0.6,-0.1
H20,-0.058,0.292,4.101,0.5,0.1,0.4
H21,-0.456,1.965,0.414,0.0,0.2,-0.1
H22,-1.784,1.215,1.293,0.0,-0.1,0.1
H23,-2.381,-0.065,-0.839,-0.1,-0.2,-0.1
H24,-2.573,1.687,-0.943,0.1,-0.1,0.0
H25,0.217,2.022,-2.971,-0.2,0.0,0.3

ClC/C=C/c1cccs1

atom,x (Å),y (Å),z (Å),Fx (kcal/mol/Å),Fy (kcal/mol/Å),Fz (kcal/mol/Å)
Cl1,2.966,1.047,-2.879,-1.3,0.5,0.3
C2,1.230,1.384,-2.540,-1.0,51.7,21.4
C3,0.670,0.374,-1.611,0.2,2.9,1.4
C4,0.237,0.689,-0.384,-0.1,-0.4,0.3
C5,-0.334,-0.228,0.584,-0.2,0.0,0.1
C6,-0.735,0.084,1.860,0.0,0.2,0.1
C7,-1.247,-1.031,2.573,0.3,-0.4,-0.7
C8,-1.231,-2.173,1.825,-0.3,-0.3,0.4
S9,-0.596,-1.900,0.258,0.2,-0.3,-0.2
H10,1.176,2.485,-2.081,1.8,-56.7,-23.9
H11,0.739,1.368,-3.510,0.3,2.2,1.1
H12,0.632,-0.650,-1.966,0.1,0.0,-0.5
H13,0.309,1.719,-0.049,0.1,0.1,-0.2
H14,-0.657,1.082,2.264,0.0,0.0,0.0
H15,-1.607,-0.990,3.588,-0.2,0.1,0.3
H16,-1.558,-3.160,2.108,0.2,0.5,-0.1